# Conformers (computed, gas phase, atoms numbered as in the SMILES, hydrogens last, ±0.1 kcal/mol)

## CO[C@@H]1CC[C@@H](SC)C1=O

conformer: shape, ΔE (kcal/mol)
1: C1-O2-C3-C4 -171°; C5-C6-S7-C8 180°, 0.00
2: C1-O2-C3-C4 -165°; C5-C6-S7-C8 -175°, 1.18
3: C1-O2-C3-C4 -82°; C5-C6-S7-C8 179°, 2.07
4: C1-O2-C3-C4 -163°; C5-C6-S7-C8 74°, 2.59
5: C1-O2-C3-C4 -173°; C5-C6-S7-C8 -70°, 2.87

## CO[C@@H]1CC[C@H]([Si](C)(C)C)C1=O

1: C1-O2-C3-C4 -173°; C5-C6-Si7-C8 -70°, 0.00
2: C1-O2-C3-C4 -163°; C5-C6-Si7-C8 -62°, 0.69
3: C1-O2-C3-C4 -74°; C5-C6-Si7-C8 -62°, 2.25
4: C1-O2-C3-C4 -81°; C5-C6-Si7-C8 -68°, 2.40
5: C1-O2-C3-C4 68°; C5-C6-Si7-C8 177°, 2.46